Conformers, calculated (gas phase, atoms numbered as in the SMILES, hydrogens last, ±0.4 kJ/mol):

NNc1ccc(CO)cc1F

conformer: shape | energy above the lowest (kJ/mol)
1: H12-N1-N2-C3 -34°; N1-N2-C3-C4 -26°; C5-C6-C7-O8 -47°; C6-C7-O8-H19 -54° | 0.00
2: H12-N1-N2-C3 93°; N1-N2-C3-C4 24°; C5-C6-C7-O8 125°; C6-C7-O8-H19 -54° | 0.95
3: H12-N1-N2-C3 -84°; N1-N2-C3-C4 26°; C5-C6-C7-O8 151°; C6-C7-O8-H19 173° | 3.56
4: H12-N1-N2-C3 149°; N1-N2-C3-C4 -25°; C5-C6-C7-O8 40°; C6-C7-O8-H19 -171° | 7.61
5: H12-N1-N2-C3 86°; N1-N2-C3-C4 130°; C5-C6-C7-O8 -61°; C6-C7-O8-H19 -54° | 8.96

NNc1ccc(Cl)cc1/C(=C/c1c(N)nnnc1F)C(F)(F)F

1: H24-N1-N2-C3 37°; N1-N2-C3-C4 22°; C8-C9-C10-C11 106°; C10-C11-C12-C13 127°; C12-C13-N14-H31 -24° | 0.00
2: H24-N1-N2-C3 36°; N1-N2-C3-C4 24°; C8-C9-C10-C11 125°; C10-C11-C12-C13 63°; C12-C13-N14-H31 -19° | 0.30
3: H24-N1-N2-C3 145°; N1-N2-C3-C4 137°; C8-C9-C10-C11 99°; C10-C11-C12-C13 91°; C12-C13-N14-H31 -25° | 4.57
4: H24-N1-N2-C3 -25°; N1-N2-C3-C4 125°; C8-C9-C10-C11 112°; C10-C11-C12-C13 124°; C12-C13-N14-H31 -170° | 6.07
5: H24-N1-N2-C3 147°; N1-N2-C3-C4 -15°; C8-C9-C10-C11 68°; C10-C11-C12-C13 -61°; C12-C13-N14-H31 172° | 9.45

NNc1ccc(Cl)cc1/C(=C\c1c(N)nnnc1F)C(F)(F)F

1: H24-N1-N2-C3 -90°; N1-N2-C3-C4 -12°; C8-C9-C10-C11 -72°; C10-C11-C12-C13 -56°; C12-C13-N14-H31 15° | 0.00
2: H24-N1-N2-C3 -79°; N1-N2-C3-C4 17°; C8-C9-C10-C11 73°; C10-C11-C12-C13 58°; C12-C13-N14-H31 -14° | 1.52
3: H24-N1-N2-C3 98°; N1-N2-C3-C4 28°; C8-C9-C10-C11 -117°; C10-C11-C12-C13 61°; C12-C13-N14-H31 -24° | 3.58
4: H24-N1-N2-C3 38°; N1-N2-C3-C4 28°; C8-C9-C10-C11 -117°; C10-C11-C12-C13 58°; C12-C13-N14-H31 -25° | 7.48

NNc1ccc(N)c(NC(=O)[C@@]23CCCS[C@@H]2O[C@@H](F)N3)c1

1: H23-N1-N2-C3 32°; N1-N2-C3-C4 28°; C5-C6-N7-H28 132°; C6-C8-N9-C10 54°; C8-N9-C10-O11 -4°; hydrogen bond N7-H···O11 1.95 Å | 0.00
2: H23-N1-N2-C3 33°; N1-N2-C3-C4 26°; C5-C6-N7-H28 -119°; C6-C8-N9-C10 -163°; C8-N9-C10-O11 0°; C10 on C12 equatorial; N21 on C12 axial; O18 on C17 equatorial | 5.04
3: H23-N1-N2-C3 85°; N1-N2-C3-C4 -27°; C5-C6-N7-H28 -118°; C6-C8-N9-C10 -158°; C8-N9-C10-O11 -4° | 14.38
4: H23-N1-N2-C3 -88°; N1-N2-C3-C4 160°; C5-C6-N7-H28 2°; C6-C8-N9-C10 -152°; C8-N9-C10-O11 -4° | 20.66
5: H23-N1-N2-C3 -149°; N1-N2-C3-C4 -162°; C5-C6-N7-H28 -30°; C6-C8-N9-C10 174°; C8-N9-C10-O11 -2°; C10 on C12 equatorial; N21 on C12 axial; O18 on C17 equatorial | 20.74

NNc1ccc(N)c(NC(=O)[C@@]23CCCS[C@@H]2O[C@H](F)N3)c1

1: H23-N1-N2-C3 -32°; N1-N2-C3-C4 -26°; C5-C6-N7-H28 -132°; C6-C8-N9-C10 -50°; C8-N9-C10-O11 2°; hydrogen bond N7-H···O11 1.93 Å; hydrogen bond N9-H···N21 2.09 Å | 0.00
2: H23-N1-N2-C3 -150°; N1-N2-C3-C4 26°; C5-C6-N7-H28 110°; C6-C8-N9-C10 174°; C8-N9-C10-O11 -4°; C10 on C12 equatorial; N21 on C12 axial; O18 on C17 equatorial; hydrogen bond N9-H···N21 2.11 Å | 0.10
3: H23-N1-N2-C3 34°; N1-N2-C3-C4 25°; C5-C6-N7-H28 -115°; C6-C8-N9-C10 -165°; C8-N9-C10-O11 3°; hydrogen bond N9-H···N21 2.10 Å | 2.09
4: H23-N1-N2-C3 89°; N1-N2-C3-C4 -162°; C5-C6-N7-H28 -5°; C6-C8-N9-C10 162°; C8-N9-C10-O11 -4°; C10 on C12 axial; N21 on C12 equatorial; O18 on C17 axial | 5.61
5: H23-N1-N2-C3 -84°; N1-N2-C3-C4 25°; C5-C6-N7-H28 15°; C6-C8-N9-C10 -173°; C8-N9-C10-O11 1°; hydrogen bond N9-H···O18 2.29 Å | 13.34

NNc1ccc(N)c(NC(=O)[C@@]23CCCS[C@H]2O[C@H](F)N3)c1

1: H23-N1-N2-C3 86°; N1-N2-C3-C4 156°; C5-C6-N7-H28 -117°; C6-C8-N9-C10 -158°; C8-N9-C10-O11 -5°; C10 on C12 axial; N21 on C12 equatorial; O18 on C17 equatorial; hydrogen bond N9-H···O18 2.05 Å | 0.00
2: H23-N1-N2-C3 -149°; N1-N2-C3-C4 25°; C5-C6-N7-H28 -3°; C6-C8-N9-C10 179°; C8-N9-C10-O11 -3°; C10 on C12 axial; N21 on C12 equatorial; O18 on C17 equatorial; hydrogen bond N21-H···O11 2.11 Å | 5.09
3: H23-N1-N2-C3 -150°; N1-N2-C3-C4 25°; C5-C6-N7-H28 4°; C6-C8-N9-C10 -163°; C8-N9-C10-O11 3°; C10 on C12 axial; N21 on C12 equatorial; O18 on C17 equatorial; hydrogen bond N21-H···O11 2.12 Å | 10.25
4: H23-N1-N2-C3 90°; N1-N2-C3-C4 26°; C5-C6-N7-H28 111°; C6-C8-N9-C10 173°; C8-N9-C10-O11 -6°; C10 on C12 axial; N21 on C12 equatorial; O18 on C17 equatorial; hydrogen bond N9-H···N21 2.04 Å | 18.21
5: H23-N1-N2-C3 35°; N1-N2-C3-C4 -159°; C5-C6-N7-H28 29°; C6-C8-N9-C10 -175°; C8-N9-C10-O11 7°; C10 on C12 axial; N21 on C12 equatorial; O18 on C17 equatorial | 21.61